**Conformers (computed, isolated molecules, atoms numbered as in the SMILES, hydrogens last, from a machine-learned potential, ±0.4 kJ/mol)**

FC(F)(F)Oc1n[nH]nc1Cl

conformer: shape | energy above the lowest (kJ/mol)
- 1: F1-C2-O5-C6 -180°; C2-O5-C6-N7 -1° | 0.00
- 2: F1-C2-O5-C6 60°; C2-O5-C6-N7 -179° | 11.11

FC(F)(F)Oc1nc(C(F)(F)F)ns1

- 1: F1-C2-O5-C6 180°; C2-O5-C6-N7 1°; N7-C8-C9-F10 0° | 0.00
- 2: F1-C2-O5-C6 180°; C2-O5-C6-N7 -179°; N7-C8-C9-F10 1° | 5.44